# Computed enthalpies of isomers of C12H13F3N2 (isolated molecules, 298.15 K, ±0.7 kcal/mol)

isomer	ΔH relative to the lowest isomer listed (kcal/mol)
CC(C)(C)c1nc2ccc(C(F)(F)F)cc2[nH]1	0.0
CC(C)(C)c1ccc2nc(C(F)(F)F)[nH]c2c1	8.9
C=C[C@H](N/C=C\N)c1ccc(C(F)(F)F)cc1	48.7
FC(F)(F)c1nnccc1/C=C/C1CCCC1	59.1